## Computed conformers (gas phase, atoms numbered as in the SMILES, hydrogens last, ±0.4 kJ/mol)

### FC(F)c1ncc2nn[nH]c2n1

conformer,shape,relative energy (kJ/mol)
1,F1-C2-C4-N5 122°,0.0
2,F1-C2-C4-N5 -59°,0.4

### C[S@@](=O)CC(=O)/C=C/O

conformer,shape,relative energy (kJ/mol)
1,C1-S2-C4-C5 -37°; S2-C4-C5-O6 100°; C4-C5-C7-C8 9°; C7-C8-O9-H17 -176°,0.0
2,C1-S2-C4-C5 -48°; S2-C4-C5-O6 111°; C4-C5-C7-C8 -176°; C7-C8-O9-H17 1°,0.8
3,C1-S2-C4-C5 168°; S2-C4-C5-O6 -98°; C4-C5-C7-C8 -7°; C7-C8-O9-H17 1°,5.5
4,C1-S2-C4-C5 174°; S2-C4-C5-O6 -119°; C4-C5-C7-C8 178°; C7-C8-O9-H17 -1°,5.9
5,C1-S2-C4-C5 73°; S2-C4-C5-O6 -95°; C4-C5-C7-C8 -2°; C7-C8-O9-H17 0°,7.4